## Bond dissociation enthalpies, computed (gas phase, 298.15 K, machine-learned potential, ±0.018 eV)

### Clc1nccnn1

bond: radicals formed; bond dissociation enthalpy (eV)
- C-Cl: [Cl] (chlorine atom) + [c]1nccnn1; 4.047
- C-H: Clc1n[c]cnn1 + [H] (hydrogen atom); 4.602
- C-H: Clc1nc[c]nn1 + [H] (hydrogen atom); 4.792

### Clc1ncn[nH]1

- C-Cl: [Cl] (chlorine atom) + [c]1ncn[nH]1; 4.311
- C-H: Clc1n[c]n[nH]1 + [H] (hydrogen atom); 5.167
- N-H: ClC1=NC=N[N]1 + [H] (hydrogen atom); 4.545

### Clc1ncncn1

- C-Cl: [Cl] (chlorine atom) + [c]1ncncn1; 4.020
- C-H: Clc1n[c]ncn1 + [H] (hydrogen atom); 4.726

### Clc1ncno1

- C-Cl: [Cl] (chlorine atom) + [c]1ncno1; 4.299
- C-H: Clc1n[c]no1 + [H] (hydrogen atom); 5.166

### Clc1nnc[nH]1

- C-Cl: [Cl] (chlorine atom) + [c]1nnc[nH]1; 4.305
- C-H: Clc1nn[c][nH]1 + [H] (hydrogen atom); 5.141
- N-H: ClC1=NN=C[N]1 + [H] (hydrogen atom); 4.277

### Clc1nncs1

- C-Cl: [Cl] (chlorine atom) + [c]1nncs1; 4.070
- C-H: Clc1nn[c]s1 + [H] (hydrogen atom); 4.918

### Clc1nnn[nH]1

- C-Cl: [Cl] (chlorine atom) + [c]1nnn[nH]1; 4.334
- N-H: ClC1=NN=N[N]1 + [H] (hydrogen atom); 4.601